## Geometry and vibrations (computed, gas phase, Å, at the energy minimum)

### CCC[SiH2]C(C)(C)C, C7H18Si

26
C7H18Si
C 3.3282 0.0517 2.1344
C 2.6389 -0.3800 0.8475
C 1.1695 0.0463 0.7981
Si 0.2947 -0.4696 -0.7747
C -1.5165 0.0541 -0.8138
C -2.2738 -0.5807 0.3552
C -1.6247 1.5780 -0.7203
C -2.1416 -0.4152 -2.1299
H 4.3727 -0.2584 2.1547
H 2.8302 -0.3823 3.0019
H 3.2963 1.1360 2.2426
H 3.1687 0.0428 -0.0093
H 2.7072 -1.4653 0.7428
H 1.1009 1.1342 0.8973
H 0.6370 -0.3725 1.6578
H 0.9915 0.1348 -1.9373
H 0.3720 -1.9447 -0.9183
H -1.8763 -0.2587 1.3191
H -2.2287 -1.6705 0.3175
H -3.3277 -0.2902 0.3187
H -1.2084 1.9564 0.2148
H -1.1059 2.0694 -1.5451
H -2.6751 1.8804 -0.7602
H -3.1933 -0.1171 -2.1725
H -1.6366 0.0223 -2.9924
H -2.0991 -1.5011 -2.2286

Harmonic vibrations (cm^-1): 38, 54, 80, 103, 200, 215, 229, 245, 255, 278, 280, 336, 361, 365, 391, 507, 605, 671, 740, 745, 844, 848, 848, 914, 962, 962, 964, 966, 1029, 1036, 1038, 1060, 1093, 1230, 1231, 1232, 1248, 1249, 1336, 1374, 1399, 1399, 1414, 1427, 1455, 1489, 1491, 1491, 1498, 1506, 1511, 1511, 1512, 1520, 2209, 2209, 3007, 3007, 3010, 3012, 3028, 3032, 3050, 3070, 3077, 3077, 3080, 3095, 3098, 3099, 3108, 3110
Zero-point energy: 6.333 eV
Entropy at 298.15 K (vibrations below 60 cm^-1 counted as 60): 448.5 J/(mol K)
Rotational constants (GHz): 3.367, 0.716, 0.691

### CCC[SiH2]S(C)(=O)=O, C4H12O2SSi

20
C4H12O2SSi
C 0.5337 2.7439 -1.6724
C 0.7138 1.4982 -0.8175
C -0.4268 1.3338 0.1931
Si -0.2243 -0.1101 1.3401
S -0.2924 -1.8952 0.0372
C -0.3491 -3.3213 1.0894
O 0.9394 -1.9709 -0.7157
O -1.5514 -1.8362 -0.6724
H -0.4059 2.7020 -2.2233
H 0.5181 3.6413 -1.0531
H 1.3425 2.8460 -2.3941
H 1.6675 1.5525 -0.2877
H 0.7693 0.6141 -1.4531
H -1.3821 1.2165 -0.3249
H -0.5151 2.2338 0.8101
H 1.0732 -0.1483 2.0390
H -1.3326 -0.2887 2.2964
H -0.3809 -4.1747 0.4136
H -1.2484 -3.2826 1.6980
H 0.5514 -3.3540 1.6974

Harmonic vibrations (cm^-1): 23, 56, 70, 128, 149, 178, 204, 224, 253, 329, 348, 359, 457, 543, 556, 633, 658, 734, 747, 809, 858, 914, 951, 961, 967, 1032, 1060, 1100, 1140, 1232, 1245, 1320, 1337, 1346, 1387, 1418, 1447, 1455, 1460, 1499, 1507, 1514, 2257, 2269, 3019, 3035, 3039, 3051, 3070, 3089, 3113, 3119, 3156, 3170
Zero-point energy: 4.339 eV
Entropy at 298.15 K (vibrations below 60 cm^-1 counted as 60): 441.8 J/(mol K)
Rotational constants (GHz): 2.602, 0.807, 0.733

### CC[SiH2]C, C3H10Si

14
C3H10Si
C 0.9292 0.3548 1.5077
C -0.5311 0.3730 1.0477
Si -0.8378 -0.6626 -0.4796
C 0.1664 -0.0511 -1.9296
H 1.5898 0.7655 0.7439
H 1.2627 -0.6619 1.7175
H 1.0710 0.9427 2.4137
H -1.1808 0.0085 1.8468
H -0.8481 1.3991 0.8443
H -2.2767 -0.6314 -0.8260
H -0.4704 -2.0679 -0.1865
H -0.0288 -0.6493 -2.8191
H 1.2344 -0.1048 -1.7190
H -0.0798 0.9854 -2.1617

Harmonic vibrations (cm^-1): 78, 157, 168, 225, 281, 492, 604, 632, 691, 741, 783, 893, 915, 969, 986, 996, 1050, 1269, 1273, 1292, 1417, 1458, 1468, 1470, 1510, 1516, 2220, 2228, 3029, 3032, 3037, 3071, 3106, 3106, 3120, 3124
Zero-point energy: 3.249 eV
Entropy at 298.15 K (vibrations below 60 cm^-1 counted as 60): 335.3 J/(mol K)
Rotational constants (GHz): 8.870, 3.473, 2.859

### CC[SiH2]C(=O)OC, C4H10O2Si

17
C4H10O2Si
C 0.3359 -1.4391 2.0425
C -0.6094 -1.8429 0.9074
Si -1.3085 -0.3851 -0.0103
C 0.1557 0.5359 -0.8304
O 1.2633 0.0657 -0.9586
O -0.1699 1.7666 -1.2738
C 0.8975 2.4770 -1.9192
H 0.7053 -2.3136 2.5759
H 1.1968 -0.8975 1.6535
H -0.1666 -0.7981 2.7674
H -1.4407 -2.4374 1.2937
H -0.0840 -2.4732 0.1869
H -1.9997 0.5571 0.8913
H -2.2252 -0.7870 -1.0953
H 1.7292 2.6105 -1.2327
H 0.4780 3.4334 -2.2073
H 1.2423 1.9275 -2.7911

Harmonic vibrations (cm^-1): 24, 76, 112, 142, 157, 193, 222, 289, 345, 434, 453, 605, 655, 718, 768, 809, 840, 955, 986, 994, 998, 1053, 1178, 1200, 1228, 1270, 1277, 1418, 1452, 1468, 1495, 1506, 1511, 1520, 1729, 2252, 2257, 3036, 3037, 3066, 3082, 3108, 3121, 3148, 3182
Zero-point energy: 3.680 eV
Entropy at 298.15 K (vibrations below 60 cm^-1 counted as 60): 404.7 J/(mol K)
Rotational constants (GHz): 4.334, 1.163, 1.017

### CC[SiH2]C(N)=O, C3H9NOSi

15
C3H9NOSi
C -0.4554 1.7967 -0.7204
C 0.8962 1.2834 -0.2176
Si 0.9941 -0.5728 -0.1746
C -0.3828 -1.1798 1.0069
N -1.1106 -2.2798 0.6787
O -0.5733 -0.5656 2.0485
H -1.2645 1.4449 -0.0809
H -0.6569 1.4573 -1.7367
H -0.4870 2.8851 -0.7230
H 1.7105 1.6664 -0.8365
H 1.0782 1.6372 0.7991
H 0.7842 -1.1703 -1.5158
H 2.2792 -1.0605 0.3629
H -1.8314 -2.5941 1.3065
H -0.9805 -2.7480 -0.1972

Harmonic vibrations (cm^-1): 35, 69, 122, 211, 218, 226, 293, 394, 438, 569, 642, 656, 664, 715, 761, 850, 959, 987, 1000, 1053, 1082, 1269, 1275, 1314, 1418, 1452, 1509, 1519, 1619, 1692, 2214, 2255, 3035, 3040, 3086, 3109, 3116, 3576, 3732
Zero-point energy: 3.234 eV
Entropy at 298.15 K (vibrations below 60 cm^-1 counted as 60): 382.0 J/(mol K)
Rotational constants (GHz): 4.247, 1.798, 1.603